Calculated enthalpies of homolysis (isolated molecules, 298.15 K, ±0.5 kcal/mol):

CC1CC(C(C)(C)C)CCC1=O

| bond | radicals formed | enthalpy of homolysis (kcal/mol) |
| --- | --- | --- |
| C-H | [CH2]C1CC(C(C)(C)C)CCC1=O + hydrogen atom ([H]) | 102.6 |
| C-H | [CH2]C(C)(C)C1CCC(=O)C(C)C1 + hydrogen atom ([H]) | 101.7 |
| C-H | CC1CC(C(C)(C)C)[CH]CC1=O + hydrogen atom ([H]) | 98.0 |
| C-H | CC1[CH]C(C(C)(C)C)CCC1=O + hydrogen atom ([H]) | 98.0 |
| C-H | CC1C[C](C(C)(C)C)CCC1=O + hydrogen atom ([H]) | 97.6 |
| C-H | CC1CC(C(C)(C)C)C[CH]C1=O + hydrogen atom ([H]) | 91.3 |
| C-H | C[C]1CC(C(C)(C)C)CCC1=O + hydrogen atom ([H]) | 87.3 |
| C-C | C[C](C)C1CCC(=O)C(C)C1 + methyl radical ([CH3]) | 85.6 |
| C-C | CC1C[CH]CCC1=O + tert-butyl radical (C[C](C)C) | 83.4 |
| C-C | methyl radical ([CH3]) + CC(C)(C)C1C[CH]C(=O)CC1 | 81.1 |

CC(=O)Oc1cc(C)[nH]n1

| bond | radicals formed | enthalpy of homolysis (kcal/mol) |
| --- | --- | --- |
| C-H | CC(=O)Oc1[c]c(C)[nH]n1 + hydrogen atom ([H]) | 121.1 |
| C-C | CC(=O)Oc1c[c][nH]n1 + methyl radical ([CH3]) | 111.4 |
| C-O | CC([O])=O + Cc1c[c]n[nH]1 | 103.9 |
| N-H | CC(=O)OC1=N[N]C(C)=C1 + hydrogen atom ([H]) | 100.2 |
| C-H | [CH2]C(=O)Oc1cc(C)[nH]n1 + hydrogen atom ([H]) | 98.3 |
| C-C | methyl radical ([CH3]) + Cc1cc(O[C]=O)n[nH]1 | 93.7 |
| C-H | [CH2]c1cc(OC(C)=O)n[nH]1 + hydrogen atom ([H]) | 89.8 |
| C-O | acetyl radical (C[C]=O) + Cc1cc([O])n[nH]1 | 73.8 |